Effects of one substituent, computed (isolated molecules, 298.15 K, ±0.5 kcal/mol):

Bond dissociation enthalpy:

{"substituent": "acetyl", "molecule": "CC(=O)CSCS", "product": "CC(=O)C[S] + [CH2]S", "bond_dissociation_enthalpy_kcal_per_mol": 69.6}
{"substituent": "H", "molecule": "CSCS", "product": "C[S] + [CH2]S", "bond_dissociation_enthalpy_kcal_per_mol": 66.8}
{"substituent": "fluoro", "molecule": "FCSCS", "product": "FC[S] + [CH2]S", "bond_dissociation_enthalpy_kcal_per_mol": 67.8}
{"substituent": "acetoxy", "molecule": "CC(=O)OCSCS", "product": "CC(=O)OC[S] + [CH2]S", "bond_dissociation_enthalpy_kcal_per_mol": 68.2}
{"substituent": "ethyl", "molecule": "CCCSCS", "product": "CCC[S] + [CH2]S", "bond_dissociation_enthalpy_kcal_per_mol": 67.4}
{"substituent": "phenyl", "molecule": "SCSCc1ccccc1", "product": "[CH2]S + [S]Cc1ccccc1", "bond_dissociation_enthalpy_kcal_per_mol": 70.0}
{"substituent": "cyano", "molecule": "N#CCSCS", "product": "N#CC[S] + [CH2]S", "bond_dissociation_enthalpy_kcal_per_mol": 70.2}
{"substituent": "acetamido", "molecule": "CC(=O)NCSCS", "product": "CC(=O)NC[S] + [CH2]S", "bond_dissociation_enthalpy_kcal_per_mol": 70.3}
{"substituent": "isopropyl", "molecule": "CC(C)CSCS", "product": "CC(C)C[S] + [CH2]S", "bond_dissociation_enthalpy_kcal_per_mol": 67.3}
{"substituent": "amino", "molecule": "NCSCS", "product": "NC[S] + [CH2]S", "bond_dissociation_enthalpy_kcal_per_mol": 66.6}
{"substituent": "cyclopropyl", "molecule": "SCSCC1CC1", "product": "[CH2]S + [S]CC1CC1", "bond_dissociation_enthalpy_kcal_per_mol": 68.3}
{"substituent": "methoxycarbonyl", "molecule": "COC(=O)CSCS", "product": "COC(=O)C[S] + [CH2]S", "bond_dissociation_enthalpy_kcal_per_mol": 69.6}
{"substituent": "bromo", "molecule": "SCSCBr", "product": "[CH2]S + [S]CBr", "bond_dissociation_enthalpy_kcal_per_mol": 69.7}
{"substituent": "chloro", "molecule": "SCSCCl", "product": "[CH2]S + [S]CCl", "bond_dissociation_enthalpy_kcal_per_mol": 69.4}
{"substituent": "aminomethyl", "molecule": "NCCSCS", "product": "NCC[S] + [CH2]S", "bond_dissociation_enthalpy_kcal_per_mol": 67.4}
{"substituent": "hydroxymethyl", "molecule": "OCCSCS", "product": "OCC[S] + [CH2]S", "bond_dissociation_enthalpy_kcal_per_mol": 67.7}
{"substituent": "hydroxy", "molecule": "OCSCS", "product": "OC[S] + [CH2]S", "bond_dissociation_enthalpy_kcal_per_mol": 67.1}
{"substituent": "methylsulfonyl", "molecule": "CS(=O)(=O)CSCS", "product": "CS(=O)(=O)C[S] + [CH2]S", "bond_dissociation_enthalpy_kcal_per_mol": 70.8}
{"substituent": "tert-butyl", "molecule": "CC(C)(C)CSCS", "product": "CC(C)(C)C[S] + [CH2]S", "bond_dissociation_enthalpy_kcal_per_mol": 66.6}
{"substituent": "methoxy", "molecule": "COCSCS", "product": "COC[S] + [CH2]S", "bond_dissociation_enthalpy_kcal_per_mol": 67.4}

Hydrolysis of the C(=O)-O bond with O:

{"substituent": "H", "molecule": "CC(=O)OCCCCl", "product": "CC(=O)O + OCCCCl", "reaction_enthalpy_kcal_per_mol": 3.8}
{"substituent": "cyclopropyl", "molecule": "CC(=O)OC(CCCl)C1CC1", "product": "CC(=O)O + OC(CCCl)C1CC1", "reaction_enthalpy_kcal_per_mol": 3.0}
{"substituent": "cyano", "molecule": "CC(=O)OC(C#N)CCCl", "product": "CC(=O)O + N#CC(O)CCCl", "reaction_enthalpy_kcal_per_mol": 1.6}
{"substituent": "amino", "molecule": "CC(=O)OC(N)CCCl", "product": "CC(=O)O + NC(O)CCCl", "reaction_enthalpy_kcal_per_mol": 4.3}
{"substituent": "propargyl", "molecule": "C#CCC(CCCl)OC(C)=O", "product": "C#CCC(O)CCCl + CC(=O)O", "reaction_enthalpy_kcal_per_mol": 2.2}
{"substituent": "hydroxy", "molecule": "CC(=O)OC(O)CCCl", "product": "CC(=O)O + OC(O)CCCl", "reaction_enthalpy_kcal_per_mol": 3.8}